**Calculated electron affinities of radicals (isolated molecules, 298.15 K, from a machine-learned potential, ±0.5 kcal/mol)**

radical	anion	electron affinity (kcal/mol)
CC(=S)OCC[NH]	CC(=S)OCC[NH-]	27.9
[CH2]C(=O)c1cncnc1	[CH2-]C(=O)c1cncnc1	57.4
[O]OC(=O)c1ccc(C(=O)O)o1	O=C(O)c1ccc(C(=O)O[O-])o1	64.6
[O]C(=O)c1ccc(C(=O)OO)o1	O=C([O-])c1ccc(C(=O)OO)o1	97.1